Bond lengths and angles, calculated (isolated molecules, atoms numbered as in the SMILES, hydrogens last)

**CC(C)(C)/C=C\CB(O)O**

bond,length (Å)
C1-C2,1.530
C2-C3,1.531
C2-C4,1.532
C2-C5,1.519
C5=C6,1.340
C6-C7,1.499
C7-B8,1.584
B8-O9,1.364
B8-O10,1.361

angle,value (degrees)
C1-C2-C3,108.0
C1-C2-C4,108.5
C1-C2-C5,108.0
C3-C2-C4,109.8
C3-C2-C5,112.6
C4-C2-C5,109.9
C2-C5-C6,129.5
C5-C6-C7,129.2
C6-C7-B8,113.1
C7-B8-O9,122.7
C7-B8-O10,118.8
O9-B8-O10,118.5

**C[C@H]1O[C@@H]1[C@@H]1CO1**

bond,length (Å)
C1-C2,1.496
C2-O3,1.434
O3-C4,1.432
C4-C5,1.489
C5-C6,1.460
C6-O7,1.431
C4-C2,1.461
O7-C5,1.429

angle,value (degrees)
C1-C2-O3,116.2
C1-C2-C4,121.9
O3-C2-C4,59.3
C2-O3-C4,61.3
O3-C4-C5,115.2
O3-C4-C2,59.4
C5-C4-C2,123.4
C4-C5-C6,122.9
C4-C5-O7,115.2
C6-C5-O7,59.4
C5-C6-O7,59.2
C6-O7-C5,61.4